Relaxed molecules, calculated positions (Å). Atoms in the order of the SMILES, hydrogens last

atom x y z
N1 -0.110 -1.801 -1.477
C2 0.486 -0.949 -0.478
O3 1.877 -0.816 -0.745
C4 0.273 -1.608 0.891
C5 0.712 -0.779 2.072
F6 2.091 -0.531 2.009
C7 -0.211 0.403 -0.530
C8 0.500 1.594 -0.581
C9 -0.201 2.796 -0.587
N10 -1.531 2.886 -0.547
C11 -2.205 1.732 -0.504
C12 -1.602 0.482 -0.495
H13 0.405 -2.673 -1.505
H14 -0.007 -1.369 -2.386
H15 2.330 -0.605 0.078
H16 -0.790 -1.815 1.009
H17 0.803 -2.564 0.893
H18 0.220 0.192 2.091
H19 0.529 -1.301 3.009
H20 1.579 1.589 -0.629
H21 0.337 3.735 -0.629
H22 -3.284 1.815 -0.479
H23 -2.203 -0.415 -0.478

SMILES: N[C@](O)(CCF)c1ccncc1

atom x y z
C1 0.492 1.744 5.121
C2 0.634 1.929 3.630
O3 0.754 3.030 3.124
N4 0.623 0.784 2.893
C5 0.620 0.817 1.434
C6 -0.782 0.891 0.905
C7 -1.296 0.007 0.050
C8 -0.528 -1.150 -0.522
C9 -0.480 -1.063 -2.038
C10 0.128 0.031 -2.655
C11 0.172 0.125 -4.040
C12 -0.393 -0.874 -4.828
C13 -0.997 -1.968 -4.221
C14 -1.039 -2.059 -2.832
C15 0.857 -1.245 0.048
C16 1.373 -0.365 0.907
H17 0.572 0.705 5.432
H18 1.260 2.332 5.615
H19 -0.476 2.136 5.426
H20 0.380 -0.080 3.343
H21 1.146 1.740 1.181
H22 -1.382 1.717 1.268
H23 -2.317 0.121 -0.292
H24 -1.063 -2.075 -0.280
H25 0.563 0.810 -2.043
H26 0.643 0.979 -4.506
H27 -0.362 -0.799 -5.905
H28 -1.439 -2.749 -4.825
H29 -1.514 -2.912 -2.362
H30 1.463 -2.074 -0.298
H31 2.388 -0.486 1.266

SMILES: CC(=O)N[C@@H]1C=C[C@@H](c2ccccc2)C=C1

atom x y z
C1 0.764 -3.041 3.958
C2 0.434 -2.239 2.732
C3 -0.782 -2.403 2.072
C4 -1.101 -1.639 0.956
C5 -0.209 -0.684 0.465
C6 -0.545 0.126 -0.725
C7 -1.253 -0.425 -1.797
C8 -1.569 0.338 -2.913
C9 -1.181 1.671 -2.989
C10 -0.475 2.206 -1.926
O11 -0.138 3.567 -1.954
C12 1.075 3.863 -2.455
F13 1.225 5.173 -2.401
F14 1.214 3.472 -3.723
F15 2.067 3.296 -1.765
C16 -0.158 1.466 -0.800
C17 1.011 -0.519 1.123
C18 1.325 -1.287 2.238
H19 0.440 -2.518 4.859
H20 0.266 -4.008 3.941
H21 1.836 -3.207 4.042
H22 -1.492 -3.133 2.437
H23 -2.061 -1.773 0.475
H24 -1.541 -1.467 -1.762
H25 -2.113 -0.108 -3.733
H26 -1.414 2.285 -3.846
H27 0.365 1.943 0.016
H28 1.730 0.195 0.748
H29 2.282 -1.150 2.725

SMILES: Cc1ccc(-c2cccc(OC(F)(F)F)c2)cc1

atom x y z
C1 0.278 -1.154 -3.441
C2 0.125 -0.710 -2.186
C3 0.809 -1.319 -1.060
C4 0.722 -0.948 0.233
C5 -0.086 0.148 0.739
N6 -0.102 0.421 1.986
C7 -0.944 1.519 2.405
O8 -0.207 2.420 3.192
H9 0.924 -1.993 -3.660
H10 -0.234 -0.689 -4.270
H11 -0.527 0.134 -2.005
H12 1.452 -2.157 -1.304
H13 1.287 -1.485 0.983
H14 -0.680 0.731 0.030
H15 -1.340 2.096 1.566
H16 -1.777 1.093 2.973
H17 0.301 1.893 3.814

SMILES: C=C/C=C\C=N\CO

atom x y z
C1 0.265 2.666 -0.184
S2 1.980 2.343 -0.624
C3 2.051 0.640 -0.359
N4 1.031 -0.023 0.032
O5 1.392 -1.391 0.161
C6 0.362 -2.159 0.617
O7 0.547 -3.332 0.747
C8 -0.928 -1.454 0.969
C9 -1.588 -0.731 -0.176
O10 -2.241 0.272 -0.075
O11 -1.412 -1.384 -1.339
H12 0.078 2.366 0.842
H13 -0.409 2.129 -0.845
H14 0.126 3.738 -0.294
H15 3.010 0.166 -0.543
H16 -1.608 -2.228 1.321
H17 -0.764 -0.730 1.761
H18 -1.893 -0.887 -2.011

SMILES: CS/C=N/OC(=O)CC(=O)O

atom x y z
C1 -4.214 0.824 1.445
O2 -3.056 0.358 2.110
C3 -1.900 0.348 1.398
C4 -0.772 -0.122 2.077
C5 0.454 -0.167 1.440
C6 0.592 0.258 0.113
C7 1.939 0.167 -0.584
N8 2.972 0.541 0.353
O9 1.951 0.960 -1.774
C10 2.241 -1.255 -1.061
C11 1.250 -1.755 -2.089
Cl12 1.690 -3.409 -2.611
C13 -0.539 0.711 -0.554
C14 -1.784 0.763 0.076
H15 -4.093 1.860 1.123
H16 -5.018 0.763 2.170
H17 -4.451 0.201 0.582
H18 -0.883 -0.444 3.101
H19 1.323 -0.527 1.972
H20 3.866 0.581 -0.120
H21 2.782 1.448 0.761
H22 1.772 1.869 -1.522
H23 3.243 -1.262 -1.491
H24 2.242 -1.912 -0.193
H25 1.248 -1.132 -2.976
H26 0.244 -1.814 -1.683
H27 -0.461 1.023 -1.586
H28 -2.638 1.123 -0.475

SMILES: COc1ccc([C@](N)(O)CCCl)cc1